# Calculated conformers of N#C[C@@](N)([SiH3])Cc1ccc(N)cc1 (isolated molecules, atoms numbered as in the SMILES, hydrogens last, machine-learned potential, ±0.4 kJ/mol)

conformer,shape,relative energy (kJ/mol)
1,C2-C3-N4-H14 -65°; C2-C3-C6-C7 66°; C3-C6-C7-C8 95°; C9-C10-N11-H23 26°,0.00
2,C2-C3-N4-H14 -64°; C2-C3-C6-C7 -65°; C3-C6-C7-C8 80°; C9-C10-N11-H23 -157°,3.18
3,C2-C3-N4-H14 -66°; C2-C3-C6-C7 69°; C3-C6-C7-C8 94°; C9-C10-N11-H23 -157°,7.34
4,C2-C3-N4-H14 -56°; C2-C3-C6-C7 -164°; C3-C6-C7-C8 103°; C9-C10-N11-H23 156°,8.79
5,C2-C3-N4-H14 58°; C2-C3-C6-C7 -67°; C3-C6-C7-C8 80°; C9-C10-N11-H23 -27°,11.53